# Calculated reaction thermochemistry (isolated molecules, 298.15 K, from a machine-learned potential, ±0.9 kcal/mol)

| reaction | type | heat of reaction (kcal/mol) | ΔG (kcal/mol) |
| --- | --- | --- | --- |
| CCc1ncc(C(C)(F)CCN(C)C)nc1N + chlorine, ClCl = CN(C)CCC(C)(F)c1cnc(CCCl)c(N)n1 + hydrogen chloride, Cl | chlorination of a saturated carbon | -30.1 | -28.9 |
| CCc1ncc(C(C)(F)CCN(C)C)nc1N + chlorine, ClCl = CCc1ncc(C(C)(F)C(Cl)CN(C)C)nc1N + hydrogen chloride, Cl | chlorination of a saturated carbon | -30.1 | -29.4 |
| O=[N+]([O-])Nc1ccc(CO)cc1 = O=Cc1ccc(N[N+](=O)[O-])cc1 + hydrogen, [H][H] | loss of hydrogen from the alcohol | 14.2 | 6.0 |
| O=[N+]([O-])Nc1ccc(CO)cc1 + nitric acid, O[N+](=O)[O-] = O=[N+]([O-])Nc1ccc(CO)c([N+](=O)[O-])c1 + water, O | nitration of the aromatic ring with nitric acid | -27.9 | -25.6 |
| CCc1cc2cccc(OC)c2[nH]1 + nitric acid, O[N+](=O)[O-] = CCc1cc2ccc([N+](=O)[O-])c(OC)c2[nH]1 + water, O | nitration of the aromatic ring with nitric acid | -25.4 | -24.0 |
| CCc1cc2cccc(OC)c2[nH]1 + chlorine, ClCl = COc1cccc2cc(C(C)Cl)[nH]c12 + hydrogen chloride, Cl | chlorination of a saturated carbon | -30.4 | -29.4 |